## Enthalpies of homolysis, computed (isolated molecules, 298.15 K, ±0.02 eV)

### N#Cc1cccc(CCl)c1

bond  radicals formed                            enthalpy of homolysis (eV)
C-Cl  [CH2]c1cccc(C#N)c1 + chlorine atom ([Cl])  3.083
C-H   N#Cc1cccc([CH]Cl)c1 + hydrogen atom ([H])  3.749
C-C   N#Cc1c[c]ccc1 + [CH2]Cl                    4.369
C-H   N#Cc1cc[c]c(CCl)c1 + hydrogen atom ([H])   4.926
C-H   N#Cc1c[c]cc(CCl)c1 + hydrogen atom ([H])   4.926
C-H   N#Cc1[c]ccc(CCl)c1 + hydrogen atom ([H])   4.981
C-H   N#Cc1[c]c(CCl)ccc1 + hydrogen atom ([H])   4.987
C-C   [C]#N + ClCc1c[c]ccc1                      5.776

### N#Cc1cccc(CO)c1

bond  radicals formed                               enthalpy of homolysis (eV)
C-O   [CH2]c1cccc(C#N)c1 + hydroxyl radical ([OH])  3.526
C-H   N#Cc1cccc([CH]O)c1 + hydrogen atom ([H])      3.580
C-C   N#Cc1c[c]ccc1 + [CH2]O                        4.318
O-H   N#Cc1cccc(C[O])c1 + hydrogen atom ([H])       4.555
C-H   N#Cc1cc[c]c(CO)c1 + hydrogen atom ([H])       4.901
C-H   N#Cc1c[c]cc(CO)c1 + hydrogen atom ([H])       4.915
C-H   N#Cc1[c]c(CO)ccc1 + hydrogen atom ([H])       4.957
C-H   N#Cc1[c]ccc(CO)c1 + hydrogen atom ([H])       4.978
C-C   [C]#N + OCc1c[c]ccc1                          5.784

### N#Cc1cccc(Cl)c1

bond  radicals formed                          enthalpy of homolysis (eV)
C-Cl  N#Cc1c[c]ccc1 + chlorine atom ([Cl])     4.176
C-H   N#Cc1c[c]cc(Cl)c1 + hydrogen atom ([H])  4.928
C-H   N#Cc1cc[c]c(Cl)c1 + hydrogen atom ([H])  4.983
C-H   N#Cc1[c]ccc(Cl)c1 + hydrogen atom ([H])  4.999
C-H   N#Cc1[c]c(Cl)ccc1 + hydrogen atom ([H])  5.046
C-C   [C]#N + Clc1c[c]ccc1                     5.747

### NC(=O)c1cccc(Br)c1

bond  radicals formed                              enthalpy of homolysis (eV)
C-Br  NC(=O)c1c[c]ccc1 + bromine atom ([Br])       3.550
C-N   amino radical ([NH2]) + O=[C]c1cccc(Br)c1    4.269
C-C   N[C]=O + Brc1c[c]ccc1                        4.341
N-H   [NH]C(=O)c1cccc(Br)c1 + hydrogen atom ([H])  4.803
C-H   NC(=O)c1[c]ccc(Br)c1 + hydrogen atom ([H])   4.842
C-H   NC(=O)c1[c]c(Br)ccc1 + hydrogen atom ([H])   4.861
C-H   NC(=O)c1c[c]cc(Br)c1 + hydrogen atom ([H])   4.900
C-H   NC(=O)c1cc[c]c(Br)c1 + hydrogen atom ([H])   4.954

### NC(=O)c1cccc(C(=O)O)c1

bond  radicals formed                                  enthalpy of homolysis (eV)
C-N   amino radical ([NH2]) + O=[C]c1cccc(C(=O)O)c1    4.289
C-C   N[C]=O + O=C(O)c1c[c]ccc1                        4.375
C-C   NC(=O)c1c[c]ccc1 + O=[C]O                        4.645
C-O   NC(=O)c1cccc([C]=O)c1 + hydroxyl radical ([OH])  4.769
O-H   NC(=O)c1cccc(C([O])=O)c1 + hydrogen atom ([H])   4.774
N-H   [NH]C(=O)c1cccc(C(=O)O)c1 + hydrogen atom ([H])  4.820
C-H   NC(=O)c1[c]ccc(C(=O)O)c1 + hydrogen atom ([H])   4.846
C-H   NC(=O)c1[c]c(C(=O)O)ccc1 + hydrogen atom ([H])   4.859
C-H   NC(=O)c1c[c]cc(C(=O)O)c1 + hydrogen atom ([H])   4.911
C-H   NC(=O)c1cc[c]c(C(=O)O)c1 + hydrogen atom ([H])   4.949

### NC(=O)c1cccc(C2CC2)c1

bond  radicals formed                                 enthalpy of homolysis (eV)
C-N   amino radical ([NH2]) + O=[C]c1cccc(C2CC2)c1    4.249
C-H   NC(=O)c1cccc([C]2CC2)c1 + hydrogen atom ([H])   4.257
C-C   N[C]=O + [c]1cccc(C2CC2)c1                      4.370
C-H   NC(=O)c1cccc(C2[CH]C2)c1 + hydrogen atom ([H])  4.714
N-H   [NH]C(=O)c1cccc(C2CC2)c1 + hydrogen atom ([H])  4.795
C-H   NC(=O)c1[c]c(C2CC2)ccc1 + hydrogen atom ([H])   4.800
C-H   NC(=O)c1[c]ccc(C2CC2)c1 + hydrogen atom ([H])   4.823
C-H   NC(=O)c1cc[c]c(C2CC2)c1 + hydrogen atom ([H])   4.879
C-H   NC(=O)c1c[c]cc(C2CC2)c1 + hydrogen atom ([H])   4.888
C-C   NC(=O)c1c[c]ccc1 + [CH]1CC1                     4.910

### NC(=O)c1cccc(Cc2ccccc2)c1

bond  radicals formed                                      enthalpy of homolysis (eV)
C-H   NC(=O)c1cccc([CH]c2ccccc2)c1 + hydrogen atom ([H])   3.625
C-C   [CH2]c1cccc(C(N)=O)c1 + phenyl radical ([c]1ccccc1)  3.953
C-C   NC(=O)c1c[c]ccc1 + benzyl radical ([CH2]c1ccccc1)    3.961
C-N   amino radical ([NH2]) + O=[C]c1cccc(Cc2ccccc2)c1     4.259
C-C   N[C]=O + [c]1cccc(Cc2ccccc2)c1                       4.374
N-H   [NH]C(=O)c1cccc(Cc2ccccc2)c1 + hydrogen atom ([H])   4.798
C-H   NC(=O)c1[c]c(Cc2ccccc2)ccc1 + hydrogen atom ([H])    4.818
C-H   NC(=O)c1[c]ccc(Cc2ccccc2)c1 + hydrogen atom ([H])    4.827
C-H   NC(=O)c1cccc(Cc2c[c]ccc2)c1 + hydrogen atom ([H])    4.881
C-H   NC(=O)c1cccc(Cc2[c]cccc2)c1 + hydrogen atom ([H])    4.885
C-H   NC(=O)c1c[c]cc(Cc2ccccc2)c1 + hydrogen atom ([H])    4.888
C-H   NC(=O)c1cc[c]c(Cc2ccccc2)c1 + hydrogen atom ([H])    4.889
C-H   NC(=O)c1cccc(Cc2cc[c]cc2)c1 + hydrogen atom ([H])    4.898

### NC(=O)c1cccc(Cl)c1

bond  radicals formed                              enthalpy of homolysis (eV)
C-Cl  NC(=O)c1c[c]ccc1 + chlorine atom ([Cl])      4.192
C-N   amino radical ([NH2]) + O=[C]c1cccc(Cl)c1    4.268
C-C   N[C]=O + Clc1c[c]ccc1                        4.343
N-H   [NH]C(=O)c1cccc(Cl)c1 + hydrogen atom ([H])  4.800
C-H   NC(=O)c1[c]ccc(Cl)c1 + hydrogen atom ([H])   4.844
C-H   NC(=O)c1[c]c(Cl)ccc1 + hydrogen atom ([H])   4.882
C-H   NC(=O)c1c[c]cc(Cl)c1 + hydrogen atom ([H])   4.904
C-H   NC(=O)c1cc[c]c(Cl)c1 + hydrogen atom ([H])   4.973